**Effects of one substituent, calculated (isolated molecules, 298.15 K, ±0.02 eV)**

Bond dissociation enthalpy:

substituent: molecule, product, bond dissociation enthalpy (eV)
aminomethyl: CP(C)(=O)c1cccc(CN)c1, [CH3] + C[P](=O)c1cccc(CN)c1, 3.700
trimethylsilyl: C[Si](C)(C)c1cccc(P(C)(C)=O)c1, C[P](=O)c1cccc([Si](C)(C)C)c1 + [CH3], 3.702
4-methylphenyl: Cc1ccc(-c2cccc(P(C)(C)=O)c2)cc1, Cc1ccc(-c2cccc([P](C)=O)c2)cc1 + [CH3], 3.702
isopropenyl: C=C(C)c1cccc(P(C)(C)=O)c1, C=C(C)c1cccc([P](C)=O)c1 + [CH3], 3.702
cyclopropyl: CP(C)(=O)c1cccc(C2CC2)c1, [CH3] + C[P](=O)c1cccc(C2CC2)c1, 3.702
methoxy: COc1cccc(P(C)(C)=O)c1, COc1cccc([P](C)=O)c1 + [CH3], 3.702
hydroxymethyl: CP(C)(=O)c1cccc(CO)c1, [CH3] + C[P](=O)c1cccc(CO)c1, 3.703
carboxymethyl: CP(C)(=O)c1cccc(CC(=O)O)c1, [CH3] + C[P](=O)c1cccc(CC(=O)O)c1, 3.705
methylthio: CSc1cccc(P(C)(C)=O)c1, CSc1cccc([P](C)=O)c1 + [CH3], 3.705
4-chlorophenyl: CP(C)(=O)c1cccc(-c2ccc(Cl)cc2)c1, [CH3] + C[P](=O)c1cccc(-c2ccc(Cl)cc2)c1, 3.706
2-thienyl: CP(C)(=O)c1cccc(-c2cccs2)c1, [CH3] + C[P](=O)c1cccc(-c2cccs2)c1, 3.707
oxiranyl: CP(C)(=O)c1cccc(C2CO2)c1, [CH3] + C[P](=O)c1cccc(C2CO2)c1, 3.708
hydroxy: CP(C)(=O)c1cccc(O)c1, [CH3] + C[P](=O)c1cccc(O)c1, 3.709
fluoromethyl: CP(C)(=O)c1cccc(CF)c1, [CH3] + C[P](=O)c1cccc(CF)c1, 3.710
fluoro: CP(C)(=O)c1cccc(F)c1, [CH3] + C[P](=O)c1cccc(F)c1, 3.710
difluoromethyl: CP(C)(=O)c1cccc(C(F)F)c1, [CH3] + C[P](=O)c1cccc(C(F)F)c1, 3.712
bromo: CP(C)(=O)c1cccc(Br)c1, [CH3] + C[P](=O)c1cccc(Br)c1, 3.714
methylsulfinyl: CS(=O)c1cccc(P(C)(C)=O)c1, C[P](=O)c1cccc(S(C)=O)c1 + [CH3], 3.717
formyl: CP(C)(=O)c1cccc(C=O)c1, [CH3] + C[P](=O)c1cccc(C=O)c1, 3.718
carbamoyl: CP(C)(=O)c1cccc(C(N)=O)c1, [CH3] + C[P](=O)c1cccc(C(N)=O)c1, 3.720

Deprotonation enthalpy:

substituent: molecule, product, deprotonation enthalpy (eV)
chloro: CC(=O)NC(=O)NCl, CC(=O)NC(=O)[N-]Cl, 14.374
methoxycarbonyl: COC(=O)NC(=O)NC(C)=O, COC(=O)[N-]C(=O)NC(C)=O, 14.560
carbamoyl: CC(=O)NC(=O)NC(N)=O, CC(=O)NC(=O)[N-]C(N)=O, 14.668
2-hydroxyethyl: CC(=O)NC(=O)NCCO, CC(=O)NC(=O)[N-]CCO, 14.940
hydroxymethyl: CC(=O)NC(=O)NCO, CC(=O)NC(=O)[N-]CO, 14.994
H: CC(=O)NC(N)=O, CC(=O)NC([NH-])=O, 15.251

cyano: N#Cc1cccc(NCCN)c1, N#Cc1cccc([N-]CCN)c1, 15.156
trifluoromethyl: NCCNc1cccc(C(F)(F)F)c1, NCC[N-]c1cccc(C(F)(F)F)c1, 15.275
formyl: NCCNc1cccc(C=O)c1, NCC[N-]c1cccc(C=O)c1, 15.338
bromo: NCCNc1cccc(Br)c1, NCC[N-]c1cccc(Br)c1, 15.352
chloro: NCCNc1cccc(Cl)c1, NCC[N-]c1cccc(Cl)c1, 15.376
acetyl: CC(=O)c1cccc(NCCN)c1, CC(=O)c1cccc([N-]CCN)c1, 15.428
fluoro: NCCNc1cccc(F)c1, NCC[N-]c1cccc(F)c1, 15.439
ethynyl: C#Cc1cccc(NCCN)c1, C#Cc1cccc([N-]CCN)c1, 15.454
mercapto: NCCNc1cccc(S)c1, NCC[N-]c1cccc(S)c1, 15.456
acetoxy: CC(=O)Oc1cccc(NCCN)c1, CC(=O)Oc1cccc([N-]CCN)c1, 15.470
acetamido: CC(=O)Nc1cccc(NCCN)c1, CC(=O)Nc1cccc([N-]CCN)c1, 15.482
phenyl: NCCNc1cccc(-c2ccccc2)c1, NCC[N-]c1cccc(-c2ccccc2)c1, 15.504
aminomethyl: NCCNc1cccc(CN)c1, NCC[N-]c1cccc(CN)c1, 15.532
vinyl: C=Cc1cccc(NCCN)c1, C=Cc1cccc([N-]CCN)c1, 15.533
cyclopropyl: NCCNc1cccc(C2CC2)c1, NCC[N-]c1cccc(C2CC2)c1, 15.594
methoxy: COc1cccc(NCCN)c1, COc1cccc([N-]CCN)c1, 15.606
isopropyl: CC(C)c1cccc(NCCN)c1, CC(C)c1cccc([N-]CCN)c1, 15.625
methyl: Cc1cccc(NCCN)c1, Cc1cccc([N-]CCN)c1, 15.655
dimethylamino: CN(C)c1cccc(NCCN)c1, CN(C)c1cccc([N-]CCN)c1, 15.662
amino: NCCNc1cccc(N)c1, NCC[N-]c1cccc(N)c1, 15.670